**Isomers of C12H20N6O3S2, calculated (isolated molecules, 298.15 K, from a machine-learned potential, ±0.3 kcal/mol)**

isomer: ΔH relative to the lowest isomer listed (kcal/mol)
- C#CCN(C)[C@H](OCC)[C@@H](CS)c1nnnc(S(N)(=O)=O)c1N: 0.0
- C#CCN(C)[C@H](OCC)[C@H](CS)c1nnnc(S(N)(=O)=O)c1N: 0.0